Enthalpies of isomers (computed, isolated molecules, 298.15 K, from a machine-learned potential, ±0.01 eV)

C13H13NO:

isomer: relative enthalpy (eV)
C=C(C)[C@@H](O)/C=C/c1ccc(C#N)cc1: 0.000
C=C(C)[C@@H](O)/C=C\c1ccc(C#N)cc1: 0.104

C12H15NO:

COc1ccc([C@@H]2N[C@H]2C2CC2)cc1: 0.000
COc1ccc([C@@H]2N[C@@H]2C2CC2)cc1: 0.003

C8H12O3:

COC(=O)[C@@H]1CC[C@H](C=O)C1: 0.000
COC(=O)[C@@H]1CC[C@@H](C=O)C1: 0.004